## Computed bonds broken and formed (isolated molecules, 298.15 K, bond dissociation enthalpies in kJ/mol, ±2 kJ/mol)

CCN=CCOC + hydrogen chloride (Cl) -> CCN=CCCl + methanol (CO); broken C-O in CCN=CCOC 305.3, Cl-H in hydrogen chloride (Cl) 431.1; formed C-Cl in CCN=CCCl 302.3, O-H in methanol (CO) 438.1; ΔH 736.4 - 740.4 = -4.0 kJ/mol

CCCOCN(C)C + hydrogen chloride (Cl) -> CN(C)COCCl + ethane (CC); broken C-C in CCCOCN(C)C 359.6, Cl-H in hydrogen chloride (Cl) 431.1; formed C-Cl in CN(C)COCCl 348.5, C-H in ethane (CC) 422.8; ΔH 790.7 - 771.3 = 19.4 kJ/mol